Enthalpies of homolysis, computed (isolated molecules, 298.15 K, machine-learned potential, ±0.02 eV)

CC(C)C(C)CS:

bond: radicals formed; enthalpy of homolysis (eV)
C-S: [CH2]C(C)C(C)C + sulfanyl radical, [SH]; 3.238
C-C: C[CH]C(C)C + [CH2]S; 3.516
C-C: isopropyl radical, C[CH]C + C[CH]CS; 3.633
C-C: CC(C)[CH]CS + methyl radical, [CH3]; 3.744
S-H: CC(C)C(C)C[S] + hydrogen atom, [H]; 3.755
C-C: methyl radical, [CH3] + C[CH]C(C)CS; 3.776
C-H: CC(C)C(C)[CH]S + hydrogen atom, [H]; 4.052
C-H: C[C](CS)C(C)C + hydrogen atom, [H]; 4.118
C-H: C[C](C)C(C)CS + hydrogen atom, [H]; 4.154
C-H: [CH2]C(CS)C(C)C + hydrogen atom, [H]; 4.382
C-H: [CH2]C(C)C(C)CS + hydrogen atom, [H]; 4.405

CC(C)C(F)(F)F:

C-C: methyl radical, [CH3] + C[CH]C(F)(F)F; 3.954
C-H: C[C](C)C(F)(F)F + hydrogen atom, [H]; 4.301
C-C: isopropyl radical, C[CH]C + F[C](F)F; 4.356
C-H: [CH2]C(C)C(F)(F)F + hydrogen atom, [H]; 4.464
C-F: CC(C)[C](F)F + fluorine atom, [F]; 5.556

CC(C)CC(C)Br:

C-Br: C[CH]CC(C)C + bromine atom, [Br]; 3.103
C-C: isopropyl radical, C[CH]C + [CH2]C(C)Br; 3.728
C-C: methyl radical, [CH3] + C[CH]CC(C)Br; 3.844
C-C: CC(C)C[CH]Br + methyl radical, [CH3]; 3.871
C-C: [CH2]C(C)C + C[CH]Br; 3.874
C-H: C[C](Br)CC(C)C + hydrogen atom, [H]; 4.206
C-H: C[C](C)CC(C)Br + hydrogen atom, [H]; 4.207
C-H: CC(C)[CH]C(C)Br + hydrogen atom, [H]; 4.227
C-H: [CH2]C(Br)CC(C)C + hydrogen atom, [H]; 4.326
C-H: [CH2]C(C)CC(C)Br + hydrogen atom, [H]; 4.413

CC(C)CC(C)C(=O)O:

C-C: [CH2]C(C)C + C[CH]C(=O)O; 3.544
C-C: CC(C)C[CH]C(=O)O + methyl radical, [CH3]; 3.566
C-C: isopropyl radical, C[CH]C + [CH2]C(C)C(=O)O; 3.819
C-C: methyl radical, [CH3] + C[CH]CC(C)C(=O)O; 3.831
C-H: C[C](CC(C)C)C(=O)O + hydrogen atom, [H]; 3.882
C-C: C[CH]CC(C)C + O=[C]O; 3.948
C-H: C[C](C)CC(C)C(=O)O + hydrogen atom, [H]; 4.185
C-H: CC(C)[CH]C(C)C(=O)O + hydrogen atom, [H]; 4.339
C-H: [CH2]C(C)CC(C)C(=O)O + hydrogen atom, [H]; 4.403
C-H: [CH2]C(CC(C)C)C(=O)O + hydrogen atom, [H]; 4.434
C-O: CC(C)CC(C)[C]=O + hydroxyl radical, [OH]; 4.724
O-H: CC(C)CC(C)C([O])=O + hydrogen atom, [H]; 4.729

CC(C)CC(C)C1CC1:

C-C: [CH2]C(C)C + C[CH]C1CC1; 3.727
C-C: CC(C)C[CH]C1CC1 + methyl radical, [CH3]; 3.733
C-C: isopropyl radical, C[CH]C + [CH2]C(C)C1CC1; 3.783
C-C: methyl radical, [CH3] + C[CH]CC(C)C1CC1; 3.811
C-H: C[C](CC(C)C)C1CC1 + hydrogen atom, [H]; 4.117
C-H: C[C](C)CC(C)C1CC1 + hydrogen atom, [H]; 4.179
C-C: C[CH]CC(C)C + [CH]1CC1; 4.198
C-H: CC(C)[CH]C(C)C1CC1 + hydrogen atom, [H]; 4.310
C-H: [CH2]C(C)CC(C)C1CC1 + hydrogen atom, [H]; 4.401
C-H: [CH2]C(CC(C)C)C1CC1 + hydrogen atom, [H]; 4.413
C-H: CC(C)CC(C)[C]1CC1 + hydrogen atom, [H]; 4.609
C-H: CC(C)CC(C)C1[CH]C1 + hydrogen atom, [H]; 4.714

CC(C)CC(C)N(C)C:

C-N: C[N]C(C)CC(C)C + methyl radical, [CH3]; 3.331
C-N: C[CH]CC(C)C + C[N]C; 3.344
C-C: [CH2]C(C)C + C[CH]N(C)C; 3.485
C-C: CC(C)C[CH]N(C)C + methyl radical, [CH3]; 3.492
C-C: isopropyl radical, C[CH]C + [CH2]C(C)N(C)C; 3.793
C-C: methyl radical, [CH3] + C[CH]CC(C)N(C)C; 3.847
C-H: [CH2]N(C)C(C)CC(C)C + hydrogen atom, [H]; 3.940
C-H: C[C](CC(C)C)N(C)C + hydrogen atom, [H]; 3.995
C-H: C[C](C)CC(C)N(C)C + hydrogen atom, [H]; 4.183
C-H: CC(C)[CH]C(C)N(C)C + hydrogen atom, [H]; 4.283
C-H: [CH2]C(C)CC(C)N(C)C + hydrogen atom, [H]; 4.403
C-H: [CH2]C(CC(C)C)N(C)C + hydrogen atom, [H]; 4.410

CC(C)CC(C)O:

C-C: [CH2]C(C)C + C[CH]O; 3.729
C-C: CC(C)C[CH]O + methyl radical, [CH3]; 3.761
C-C: methyl radical, [CH3] + C[CH]CC(C)O; 3.780
C-C: isopropyl radical, C[CH]C + [CH2]C(C)O; 3.812
C-H: C[C](O)CC(C)C + hydrogen atom, [H]; 4.064
C-O: C[CH]CC(C)C + hydroxyl radical, [OH]; 4.126
C-H: C[C](C)CC(C)O + hydrogen atom, [H]; 4.191
C-H: CC(C)[CH]C(C)O + hydrogen atom, [H]; 4.331
C-H: [CH2]C(C)CC(C)O + hydrogen atom, [H]; 4.408
C-H: [CH2]C(O)CC(C)C + hydrogen atom, [H]; 4.426
O-H: CC(C)CC(C)[O] + hydrogen atom, [H]; 4.596

CC(C)CC(F)(F)F:

C-C: methyl radical, [CH3] + C[CH]CC(F)(F)F; 3.815
C-C: isopropyl radical, C[CH]C + [CH2]C(F)(F)F; 3.932
C-H: C[C](C)CC(F)(F)F + hydrogen atom, [H]; 4.168
C-C: [CH2]C(C)C + F[C](F)F; 4.378
C-H: CC(C)[CH]C(F)(F)F + hydrogen atom, [H]; 4.405
C-H: [CH2]C(C)CC(F)(F)F + hydrogen atom, [H]; 4.428
C-F: CC(C)C[C](F)F + fluorine atom, [F]; 5.495